Calculated bond dissociation enthalpy by substituent (isolated molecules, 298.15 K, ±0.02 eV)

| substituent | molecule | product | bond dissociation enthalpy (eV) |
| --- | --- | --- | --- |
| amino | CC#CCC(N)=C=O | [CH2]C#CC + N[C]=C=O | 2.707 |
| acetamido | CC#CCC(=C=O)NC(C)=O | [CH2]C#CC + CC(=O)N[C]=C=O | 2.970 |
| 4-methylphenyl | CC#CCC(=C=O)c1ccc(C)cc1 | [CH2]C#CC + Cc1ccc([C]=C=O)cc1 | 3.091 |
| phenoxy | CC#CCC(=C=O)Oc1ccccc1 | [CH2]C#CC + O=C=[C]Oc1ccccc1 | 3.091 |
| hydroxymethyl | CC#CCC(=C=O)CO | [CH2]C#CC + O=C=[C]CO | 3.398 |
| H | CC#CCC=C=O | [CH2]C#CC + [CH]=C=O | 3.425 |

| substituent | molecule | product | bond dissociation enthalpy (eV) |
| --- | --- | --- | --- |
| H | COC(C)F | CO[C](C)F + [H] | 4.269 |
| dimethylphosphino | COC(F)CP(C)C | CO[C](F)CP(C)C + [H] | 4.274 |
| methyl | CCC(F)OC | CC[C](F)OC + [H] | 4.277 |
| 4-methylphenyl | COC(F)Cc1ccc(C)cc1 | CO[C](F)Cc1ccc(C)cc1 + [H] | 4.302 |
| 2-oxopropyl | COC(F)CCC(C)=O | CO[C](F)CCC(C)=O + [H] | 4.305 |
| acetyl | COC(F)CC(C)=O | CO[C](F)CC(C)=O + [H] | 4.310 |
| methoxycarbonyl | COC(=O)CC(F)OC | CO[C](F)CC(=O)OC + [H] | 4.355 |

| substituent | molecule | product | bond dissociation enthalpy (eV) |
| --- | --- | --- | --- |
| acetyl | CC(=O)N1CCC(Br)CC1=O | CC(=O)N1CC[C](Br)CC1=O + [H] | 4.192 |
| phenyl | O=C1CC(Br)CCN1c1ccccc1 | O=C1C[C](Br)CCN1c1ccccc1 + [H] | 4.222 |
| hydroxy | O=C1CC(Br)CCN1O | O=C1C[C](Br)CCN1O + [H] | 4.240 |
| vinyl | C=CN1CCC(Br)CC1=O | C=CN1CC[C](Br)CC1=O + [H] | 4.242 |
| bromo | O=C1CC(Br)CCN1Br | O=C1C[C](Br)CCN1Br + [H] | 4.243 |
| acetoxy | CC(=O)ON1CCC(Br)CC1=O | CC(=O)ON1CC[C](Br)CC1=O + [H] | 4.247 |
| nitro | O=C1CC(Br)CCN1[N+](=O)[O-] | O=C1C[C](Br)CCN1[N+](=O)[O-] + [H] | 4.247 |
| methylsulfonyl | CS(=O)(=O)N1CCC(Br)CC1=O | CS(=O)(=O)N1CC[C](Br)CC1=O + [H] | 4.262 |